Distorted molecules, calculated positions (Å) and forces (eV/Å, ±0.009). Atoms in the order of the SMILES, hydrogens last

C=CC[C@@](O)(CC(=C)C)OC:

Energy above the relaxed shape: 6.378 eV

atom	x (Å)	y (Å)	z (Å)	Fx (eV/Å)	Fy (eV/Å)	Fz (eV/Å)
C1	3.096	1.345	0.635	12.795	6.590	-5.277
C2	2.237	0.607	0.973	-8.783	-11.558	4.657
C3	0.734	0.904	1.380	5.975	1.690	-0.929
C4	-0.284	0.378	0.491	6.602	-6.128	1.880
O5	-1.340	0.591	1.083	-7.150	2.970	2.612
C6	-0.052	0.656	-0.923	-0.973	-6.000	0.015
C7	-1.055	0.050	-1.759	-6.488	-0.976	-1.585
C8	-2.322	0.642	-1.893	0.564	-6.684	-3.093
C9	-1.000	-1.370	-2.278	-5.043	-1.289	4.155
O10	-0.062	-1.153	0.681	0.106	0.351	-4.145
C11	-0.218	-1.715	1.890	-2.937	1.579	2.129
H12	3.068	2.379	0.431	-0.628	1.196	-0.030
H13	4.285	0.987	0.269	-3.515	0.660	1.447
H14	2.599	-0.520	1.171	-1.230	2.277	-0.594
H15	0.805	1.927	1.105	-0.682	1.723	0.815
H16	0.783	0.728	2.448	-1.254	-0.044	-0.022
H17	-2.035	0.554	0.454	-1.835	-0.249	-0.841
H18	0.814	0.195	-1.237	2.501	-0.317	-0.104
H19	-0.072	1.598	-0.973	0.292	7.486	-0.984
H20	-2.386	1.565	-1.687	-0.633	6.869	1.959
H21	-3.310	0.298	-2.529	3.010	0.187	1.693
H22	-2.069	-1.747	-2.683	2.610	1.260	0.434
H23	-0.258	-1.469	-2.914	3.426	-0.845	-3.380
H24	-0.849	-2.096	-1.408	0.234	1.067	-1.026
H25	-0.302	-2.782	1.800	-0.607	-0.413	-0.091
H26	0.624	-1.532	2.457	2.081	0.247	1.726
H27	-1.108	-1.184	2.528	1.563	-1.653	-1.423

C=CCOC/C=C\CC(=O)O:

Energy above the relaxed shape: 2.050 eV

atom	x (Å)	y (Å)	z (Å)	Fx (eV/Å)	Fy (eV/Å)	Fz (eV/Å)
C1	1.334	-2.542	1.393	0.007	0.007	-0.007
C2	0.657	-2.133	0.322	0.012	-0.002	0.010
C3	-0.821	-1.905	0.318	-0.017	0.010	-0.018
O4	-1.151	-0.545	0.028	-0.031	-0.036	0.033
C5	-0.895	0.334	1.127	-0.127	-0.045	-0.082
C6	-1.143	1.739	0.670	-0.726	0.459	0.642
C7	-0.357	2.372	-0.204	-2.590	-0.661	0.860
C8	0.629	1.566	-0.828	7.118	6.927	-1.322
C9	0.610	1.349	-2.278	-1.451	-1.464	-0.842
O10	1.165	1.839	-3.222	0.093	0.159	0.797
O11	-0.285	0.364	-2.427	-0.627	-0.900	-1.334
H12	0.831	-2.735	2.332	-0.008	-0.005	0.010
H13	2.401	-2.707	1.359	0.003	-0.004	-0.002
H14	1.172	-1.943	-0.613	0.005	0.000	-0.012
H15	-1.300	-2.487	-0.468	0.003	-0.002	0.001
H16	-1.259	-2.191	1.279	0.003	0.002	0.006
H17	0.136	0.204	1.467	-0.012	-0.001	0.018
H18	-1.559	0.067	1.953	0.009	0.016	-0.018
H19	-2.027	2.238	1.043	0.092	0.050	0.279
H20	-0.626	3.371	-0.522	0.316	-0.126	-0.213
H21	1.217	0.917	-0.279	0.234	-2.039	1.077
H22	1.670	2.520	-0.879	-2.277	-2.268	0.281
H23	-0.643	0.091	-1.560	-0.026	-0.074	-0.166

Cc1ccc([C@@H](C=O)/C=C\CCl)cc1:

Energy above the relaxed shape: 0.347 eV

atom	x (Å)	y (Å)	z (Å)	Fx (eV/Å)	Fy (eV/Å)	Fz (eV/Å)
C1	-0.404	3.974	0.840	-0.065	0.854	0.834
C2	-0.093	2.560	0.492	-0.069	-0.471	0.398
C3	0.149	1.596	1.484	-0.031	0.097	0.294
C4	0.469	0.270	1.187	-0.517	1.382	-0.971
C5	0.519	-0.118	-0.169	0.326	0.743	0.602
C6	0.929	-1.501	-0.496	-0.485	-2.206	-1.005
C7	2.461	-1.639	-0.368	-1.337	0.740	0.609
O8	2.994	-2.330	0.451	0.534	-0.429	0.062
C9	0.164	-2.585	0.313	3.513	0.739	0.335
C10	-1.086	-2.902	0.183	-1.976	-0.014	-1.146
C11	-2.014	-2.246	-0.801	0.539	0.950	0.737
Cl12	-2.133	-3.148	-2.312	-0.057	-0.319	-0.411
C13	0.292	0.831	-1.162	-0.245	-0.234	-0.484
C14	-0.048	2.148	-0.815	0.230	0.441	-2.136
H15	0.517	4.537	1.103	-0.437	-0.355	-0.171
H16	-0.868	4.500	-0.005	0.031	-0.180	0.337
H17	-1.064	4.039	1.741	0.413	-0.040	-0.824
H18	0.054	1.940	2.513	0.156	-0.302	-0.071
H19	0.631	-0.418	1.979	0.153	-0.551	0.393
H20	0.738	-1.719	-1.585	0.027	0.386	0.773
H21	2.998	-0.917	-0.997	0.306	-0.109	-0.233
H22	0.803	-3.149	1.011	-0.386	0.340	-0.310
H23	-1.491	-3.718	0.733	-0.237	-0.464	0.417
H24	-3.001	-2.156	-0.376	-0.334	-0.083	-0.062
H25	-1.666	-1.231	-1.047	-0.137	-0.474	0.024
H26	0.335	0.499	-2.225	-0.052	0.454	0.924
H27	-0.225	2.888	-1.651	0.134	-0.892	1.086

CC#C[SiH2]CCCO:

Energy above the relaxed shape: 0.241 eV

atom	x (Å)	y (Å)	z (Å)	Fx (eV/Å)	Fy (eV/Å)	Fz (eV/Å)
C1	-2.096	2.612	1.004	-0.025	-0.022	-0.012
C2	-1.107	1.557	1.195	0.002	0.012	0.001
C3	-0.289	0.672	1.352	0.010	-0.010	0.004
Si4	0.951	-0.662	1.494	-0.086	-0.096	-0.163
C5	1.811	-0.922	-0.146	0.091	-0.204	-0.791
C6	1.049	-1.632	-1.312	-3.165	-0.249	4.909
C7	-0.352	-0.997	-1.516	0.727	-0.188	-0.623
O8	-0.257	0.379	-1.846	-0.100	0.077	0.014
H9	-3.011	2.375	1.544	0.003	0.004	-0.002
H10	-2.339	2.716	-0.052	0.001	0.004	0.011
H11	-1.718	3.564	1.368	0.012	0.016	0.003
H12	1.935	-0.269	2.520	0.017	-0.005	-0.025
H13	0.263	-1.893	1.934	-0.001	0.011	0.013
H14	2.135	0.058	-0.505	0.066	0.065	0.080
H15	2.725	-1.487	0.054	0.074	0.042	0.067
H16	0.831	-2.673	-0.954	0.364	0.596	-0.574
H17	1.580	-1.642	-2.163	1.862	-0.001	-2.978
H18	-1.017	-1.133	-0.657	0.253	-0.115	0.067
H19	-0.818	-1.490	-2.369	-0.112	0.060	-0.004
H20	-0.230	0.866	-1.017	0.006	0.003	0.000

COCc1ccc(N(C)C)s1:

Energy above the relaxed shape: 1.164 eV

atom	x (Å)	y (Å)	z (Å)	Fx (eV/Å)	Fy (eV/Å)	Fz (eV/Å)
C1	2.991	-0.687	2.256	0.731	1.985	-0.717
O2	3.380	0.528	1.141	-0.761	-3.468	6.235
C3	2.961	-0.028	0.002	-0.067	0.645	-3.352
C4	1.493	-0.196	-0.205	-0.129	-0.051	0.191
C5	0.811	-1.308	-0.594	0.027	-0.003	-0.014
C6	-0.596	-1.114	-0.706	-0.010	0.019	-0.006
C7	-0.973	0.162	-0.368	-0.005	-0.016	-0.010
N8	-2.254	0.685	-0.270	-0.009	0.018	0.018
C9	-2.400	2.093	-0.591	-0.010	-0.015	-0.015
C10	-3.290	-0.158	-0.828	0.001	0.001	-0.016
S11	0.407	1.127	0.058	0.018	0.004	0.016
H12	3.336	-0.346	3.227	0.107	0.285	-0.194
H13	3.495	-1.625	2.001	0.143	0.511	-0.450
H14	1.914	-0.867	2.296	0.177	0.465	-0.419
H15	3.449	-0.967	-0.286	0.062	-0.078	0.177
H16	3.360	0.772	-0.621	-0.279	-0.296	-1.457
H17	1.304	-2.245	-0.811	0.007	-0.004	0.004
H18	-1.287	-1.883	-1.012	-0.006	-0.011	-0.010
H19	-3.411	2.406	-0.341	-0.001	-0.002	-0.002
H20	-2.213	2.303	-1.651	0.001	-0.003	0.009
H21	-1.709	2.684	0.006	0.006	0.006	0.003
H22	-3.284	-1.127	-0.332	0.000	0.002	-0.003
H23	-4.254	0.312	-0.649	-0.004	0.002	0.000
H24	-3.166	-0.316	-1.907	-0.001	0.002	0.013

CC/C=N\COC(F)(F)F:

Energy above the relaxed shape: 1.007 eV

atom	x (Å)	y (Å)	z (Å)	Fx (eV/Å)	Fy (eV/Å)	Fz (eV/Å)
C1	-1.843	-0.497	-1.002	0.036	0.009	0.004
C2	-0.802	0.568	-1.350	-0.005	-0.003	0.008
C3	-0.576	1.500	-0.195	-0.064	-0.029	-0.063
N4	0.410	1.598	0.602	0.362	-0.140	0.208
C5	1.548	0.726	0.438	2.014	0.391	3.012
O6	1.214	-0.671	0.295	0.188	0.332	0.147
C7	1.145	-1.361	1.441	0.045	-0.007	0.199
F8	0.296	-0.822	2.319	0.008	-0.029	-0.033
F9	0.733	-2.586	1.160	-0.004	0.011	-0.032
F10	2.328	-1.450	2.058	-0.059	-0.082	-0.030
H11	-2.081	-1.098	-1.876	-0.002	-0.010	-0.007
H12	-2.764	-0.038	-0.645	-0.019	0.005	0.005
H13	-1.468	-1.158	-0.223	-0.010	0.003	-0.001
H14	-1.174	1.174	-2.179	0.000	-0.002	0.000
H15	0.125	0.098	-1.667	-0.002	-0.004	-0.007
H16	-1.390	2.201	-0.007	0.029	-0.011	-0.001
H17	2.098	0.977	-0.467	0.180	0.019	0.232
H18	2.397	0.873	1.556	-2.698	-0.456	-3.643

C=C/C=C(/CF)C(=O)CC#N:

Energy above the relaxed shape: 5.338 eV

atom	x (Å)	y (Å)	z (Å)	Fx (eV/Å)	Fy (eV/Å)	Fz (eV/Å)
C1	1.015	-2.736	-2.159	-1.201	2.427	6.407
C2	0.683	-1.978	-1.021	-0.595	2.549	-5.085
C3	0.190	-0.470	-1.096	4.811	-8.262	-9.883
C4	-0.357	0.189	-0.224	-4.128	5.987	3.559
C5	-0.673	1.645	-0.682	0.029	0.319	4.416
F6	-1.964	1.966	-0.250	-0.286	-0.009	-0.458
C7	-0.656	-0.314	1.161	5.366	23.414	-7.244
O8	-0.781	-1.267	1.541	-3.513	-20.845	8.041
C9	-0.390	1.065	2.197	-8.625	-2.490	0.504
C10	0.765	1.779	2.180	-5.154	-2.341	-0.217
N11	1.768	2.224	2.217	7.782	3.742	0.089
H12	1.325	-3.691	-1.926	0.492	-2.043	-0.190
H13	1.096	-2.303	-3.056	0.249	1.315	-3.266
H14	0.538	-2.345	-0.096	0.073	-1.831	2.853
H15	0.243	-0.175	-2.284	0.130	-0.018	3.193
H16	-0.035	2.428	-0.178	-0.287	-1.072	-0.375
H17	-0.596	1.831	-1.697	0.004	-0.326	-2.080
H18	-1.559	1.706	1.972	3.891	-1.370	0.513
H19	-0.681	0.572	3.177	0.961	0.852	-0.777

N[C@@H](C(=O)NCB(O)O)c1ccco1:

Energy above the relaxed shape: 2.198 eV

atom	x (Å)	y (Å)	z (Å)	Fx (eV/Å)	Fy (eV/Å)	Fz (eV/Å)
N1	-1.813	-0.718	-1.974	0.862	1.711	-1.109
C2	-1.137	-0.761	-0.706	-2.509	0.938	2.863
C3	0.279	-0.286	-0.733	-0.516	1.290	-2.748
O4	0.590	0.375	-1.759	0.856	-0.604	1.217
N5	1.048	-0.573	0.284	2.570	0.322	0.584
C6	2.514	-0.031	0.488	-4.036	0.439	-4.204
B7	3.462	-0.347	-0.723	2.107	-1.084	-0.860
O8	3.251	-0.309	-2.069	-3.864	1.412	0.927
O9	4.735	-0.713	-0.299	-1.576	0.463	1.375
C10	-1.887	0.009	0.486	0.540	1.920	-2.720
C11	-2.513	-0.372	1.636	0.932	4.119	-1.790
C12	-2.945	0.846	2.246	0.533	3.356	-1.651
C13	-2.626	1.976	1.422	1.352	-11.152	-0.943
O14	-1.979	1.444	0.226	-0.766	-1.866	3.146
H15	-1.410	0.116	-2.464	-0.265	-1.125	0.326
H16	-2.794	-0.475	-1.897	0.019	-0.294	0.458
H17	-1.175	-1.741	-0.305	0.210	-1.390	0.156
H18	0.633	-1.040	1.061	-0.175	-0.198	0.285
H19	2.817	-0.438	1.354	1.184	-0.933	3.040
H20	2.344	1.029	0.451	0.314	0.679	0.758
H21	2.214	0.042	-2.152	2.902	-1.011	-0.008
H22	5.343	-0.848	-0.990	0.889	-0.186	-1.317
H23	-2.589	-1.321	1.956	-0.316	-2.956	1.196
H24	-3.406	1.026	3.180	-0.430	-0.333	0.742
H25	-2.723	2.922	1.431	-0.820	6.481	0.276